Bonds broken and formed (computed, gas phase, 298.15 K, bond dissociation enthalpies in kJ/mol, machine-learned potential, ±2 kJ/mol)

Cc1nnsc1[N+](=O)[O-] + chlorine (ClCl) → O=[N+]([O-])c1snnc1CCl + hydrogen chloride (Cl)
Broken: C-H in Cc1nnsc1[N+](=O)[O-] 378.9, Cl-Cl in chlorine (ClCl) 242.0
Formed: C-Cl in O=[N+]([O-])c1snnc1CCl 287.5, H-Cl in hydrogen chloride (Cl) 431.1
ΔH = 620.9 - 718.6 = -97.7 kJ/mol